Bonds broken and formed (calculated, gas phase, 298.15 K, bond dissociation enthalpies in kcal/mol, ±0.5 kcal/mol):

CC(C)Oc1ccccn1 + ClCl → Cl + CC(CCl)Oc1ccccn1; broken H-C in CC(C)Oc1ccccn1 102.8, Cl-Cl in ClCl 57.8; formed H-Cl in Cl 103.0, C-Cl in CC(CCl)Oc1ccccn1 85.4; ΔH 160.6 - 188.4 = -27.8 kcal/mol